Computed conformers (gas phase, atoms numbered as in the SMILES, hydrogens last, from a machine-learned potential, ±0.004 eV)

CO[C@@H](O)/C=C/C(=O)Br:

conformer: shape | relative energy (eV)
1: C1-O2-C3-O4 67°; O2-C3-O4-H14 65°; O2-C3-C5-C6 1°; C5-C6-C7-O8 178° | 0.000
2: C1-O2-C3-O4 66°; O2-C3-O4-H14 59°; O2-C3-C5-C6 -140°; C5-C6-C7-O8 -178° | 0.016
3: C1-O2-C3-O4 68°; O2-C3-O4-H14 65°; O2-C3-C5-C6 1°; C5-C6-C7-O8 -1° | 0.016
4: C1-O2-C3-O4 67°; O2-C3-O4-H14 59°; O2-C3-C5-C6 -139°; C5-C6-C7-O8 5° | 0.031
5: C1-O2-C3-O4 69°; O2-C3-O4-H14 60°; O2-C3-C5-C6 129°; C5-C6-C7-O8 178° | 0.046

16
CO[C@@H](O)/C=C/C(=O)Br conformer 1, 0.000 eV
C -0.181 -1.520 2.132
O -0.413 -0.735 0.972
C 0.766 -0.349 0.345
O 1.461 -1.437 -0.216
C 0.454 0.669 -0.710
C -0.776 1.115 -0.965
C -1.122 2.087 -2.014
O -2.221 2.458 -2.263
Br 0.385 2.803 -3.058
H 0.359 -2.432 1.886
H -1.154 -1.767 2.542
H 0.390 -0.950 2.869
H 1.465 0.073 1.075
H 0.910 -1.801 -0.916
H 1.302 1.016 -1.285
H -1.626 0.770 -0.394

16
CO[C@@H](O)/C=C/C(=O)Br conformer 2, 0.016 eV
C -2.562 -0.097 1.203
O -1.306 -0.577 0.746
C -0.596 0.380 0.019
O -0.200 1.469 0.805
C 0.550 -0.350 -0.620
C 1.776 0.165 -0.706
C 2.935 -0.496 -1.325
O 4.031 -0.043 -1.366
Br 2.595 -2.250 -2.138
H -2.439 0.738 1.892
H -3.045 -0.925 1.711
H -3.178 0.222 0.359
H -1.236 0.817 -0.756
H 0.348 1.124 1.517
H 0.324 -1.325 -1.030
H 2.004 1.146 -0.310

16
CO[C@@H](O)/C=C/C(=O)Br conformer 3, 0.016 eV
C 1.477 0.664 2.043
O 0.545 0.566 0.977
C 0.518 -0.700 0.405
O 0.002 -1.677 1.279
C -0.291 -0.650 -0.855
C -0.865 0.457 -1.331
C -1.665 0.375 -2.568
O -1.873 -0.580 -3.239
Br -2.425 2.114 -3.059
H 1.231 -0.032 2.843
H 1.422 1.683 2.412
H 2.489 0.461 1.685
H 1.535 -1.042 0.185
H -0.920 -1.459 1.442
H -0.416 -1.593 -1.373
H -0.764 1.414 -0.847

16
CO[C@@H](O)/C=C/C(=O)Br conformer 4, 0.031 eV
C -0.146 -2.852 -0.193
O 0.435 -1.587 0.088
C -0.345 -0.522 -0.365
O -1.560 -0.412 0.321
C 0.518 0.701 -0.257
C 0.067 1.878 0.181
C 0.993 3.024 0.260
O 2.121 3.073 -0.100
Br 0.149 4.587 1.089
H -1.105 -2.966 0.309
H -0.287 -2.975 -1.270
H 0.550 -3.601 0.169
H -0.633 -0.682 -1.411
H -1.353 -0.289 1.253
H 1.550 0.591 -0.563
H -0.955 2.031 0.489

CO[C@@H](O)/C=C\C(=O)Br:

1: C1-O2-C3-O4 66°; O2-C3-O4-H14 -162°; O2-C3-C5-C6 165°; C5-C6-C7-O8 15°; hydrogen bond O4-H···O8 2.16 Å | 0.000
2: C1-O2-C3-O4 63°; O2-C3-O4-H14 62°; O2-C3-C5-C6 -60°; C5-C6-C7-O8 -29°; hydrogen bond O4-H···O8 1.93 Å | 0.030
3: C1-O2-C3-O4 71°; O2-C3-O4-H14 59°; O2-C3-C5-C6 126°; C5-C6-C7-O8 -6° | 0.046
4: C1-O2-C3-O4 164°; O2-C3-O4-H14 -57°; O2-C3-C5-C6 106°; C5-C6-C7-O8 -13° | 0.071

16
CO[C@@H](O)/C=C\C(=O)Br conformer 1, 0.000 eV
C 1.540 2.109 -0.856
O 0.726 1.019 -1.258
C 0.116 0.383 -0.190
O -0.808 1.266 0.405
C -0.568 -0.827 -0.768
C -1.042 -1.868 -0.073
C -0.952 -1.930 1.391
O -0.713 -1.039 2.147
Br -1.274 -3.725 2.079
H 2.013 2.489 -1.755
H 2.309 1.773 -0.155
H 0.943 2.890 -0.391
H 0.863 0.084 0.556
H -0.993 0.917 1.283
H -0.664 -0.826 -1.847
H -1.496 -2.713 -0.567

16
CO[C@@H](O)/C=C\C(=O)Br conformer 2, 0.030 eV
C 1.399 1.230 1.507
O 0.257 0.735 0.825
C 0.443 0.677 -0.560
O 1.457 -0.200 -0.947
C -0.906 0.335 -1.153
C -1.640 -0.759 -0.913
C -1.212 -1.865 -0.041
O -0.106 -2.240 0.191
Br -2.734 -2.787 0.752
H 1.129 1.299 2.555
H 2.250 0.562 1.387
H 1.668 2.222 1.134
H 0.765 1.654 -0.932
H 1.192 -1.082 -0.651
H -1.334 1.078 -1.813
H -2.626 -0.859 -1.341

16
CO[C@@H](O)/C=C\C(=O)Br conformer 3, 0.046 eV
C 0.578 0.991 -2.343
O -0.383 0.777 -1.318
C 0.204 0.531 -0.076
O 0.797 1.685 0.469
C -0.916 0.058 0.802
C -0.988 -1.062 1.530
C 0.064 -2.095 1.567
O 1.059 -2.176 0.928
Br -0.359 -3.483 2.893
H 0.024 1.145 -3.263
H 1.189 1.868 -2.129
H 1.224 0.117 -2.448
H 1.009 -0.194 -0.156
H 0.112 2.355 0.556
H -1.759 0.740 0.843
H -1.854 -1.256 2.144

16
CO[C@@H](O)/C=C\C(=O)Br conformer 4, 0.071 eV
C -0.205 -0.172 -2.003
O -0.896 0.833 -1.277
C -0.314 1.103 -0.021
O -0.826 2.313 0.435
C -0.771 0.071 0.968
C -0.085 -0.960 1.478
C 1.333 -1.234 1.183
O 2.026 -0.766 0.341
Br 2.067 -2.572 2.418
H -0.705 -0.257 -2.962
H -0.246 -1.135 -1.489
H 0.840 0.102 -2.153
H 0.773 1.131 -0.126
H -0.629 2.979 -0.228
H -1.806 0.197 1.261
H -0.555 -1.633 2.177